Bonds broken and formed (computed, gas phase, 298.15 K, bond dissociation enthalpies in kJ/mol, machine-learned potential, ±2 kJ/mol)

CS(=O)(=O)c1ccccn1 (2-methylsulfonylpyridine) + Br (hydrogen bromide) -> CS(=O)(=O)c1ccc(Br)cn1 + [H][H] (hydrogen); broken C-H in CS(=O)(=O)c1ccccn1 (2-methylsulfonylpyridine) 476.6, Br-H in Br (hydrogen bromide) 364.7; formed C-Br in CS(=O)(=O)c1ccc(Br)cn1 341.9, H-H in [H][H] (hydrogen) 435.4; ΔH 841.3 - 777.3 = 64.0 kJ/mol

CS(=O)(=O)c1cccnc1-c1ccc(Cl)cc1 + O (water) -> CS(=O)(=O)O + Clc1ccc(-c2ccccn2)cc1 (2-(4-chlorophenyl)pyridine); broken S-C in CS(=O)(=O)c1cccnc1-c1ccc(Cl)cc1 322.0, O-H in O (water) 496.4; formed S-O in CS(=O)(=O)O 378.3, C-H in Clc1ccc(-c2ccccn2)cc1 (2-(4-chlorophenyl)pyridine) 466.8; ΔH 818.4 - 845.1 = -26.7 kJ/mol